Isomers, calculated (gas phase, 298.15 K)

C8H12O4 (±0.2 kcal/mol)

isomer,ΔH relative to the lowest isomer listed (kcal/mol)
COC(=O)/C=C\[C@@H](C=O)CCO,0.3
COC(=O)/C=C/[C@@H](C=O)CCO,0.0

C16H21F2NO3 (±0.3 kcal/mol)

isomer,ΔH relative to the lowest isomer listed (kcal/mol)
CO[C@@]1([C@@H](O)c2cccc(C(F)F)c2)C[C@H]2CCCO[C@@H]2N1,7.8
CO[C@@]1([C@@H](O)c2cccc(C(F)F)c2)C[C@@H]2CCCO[C@@H]2N1,1.5
CO[C@@]1([C@@H](O)c2cccc(C(F)F)c2)C[C@H]2CCCO[C@H]2N1,1.5
CO[C@@]1([C@H](O)c2cccc(C(F)F)c2)C[C@@H]2CCCO[C@@H]2N1,0.0

C11H15NO (±0.6 kcal/mol)

isomer,ΔH relative to the lowest isomer listed (kcal/mol)
C=C[C@@H](CC(C)=O)N/C=C\C#CC,60.4
C=C[C@@H](O/C=C\CC#N)C1CCC1,58.6
C=C[C@@H](CC)N/C=C\c1ccco1,38.5
CN(C)/C=C/OCc1ccccc1,35.8
COc1ccc(/C=C/N(C)C)cc1,28.6
CN(/C=C/Cc1ccccc1)CO,20.1
Cc1ccc(/C=C/OCCN)cc1,19.2
CC(C)/C=N/COc1ccccc1,16.7
CC(C)C/N=C/Oc1ccccc1,13.3
Cc1ccc(C/N=C/CCO)cc1,11.9
OCC/C=N/CCc1ccccc1,11.9
CC(C)CC(=O)Cc1ccncc1,0.0